# Bond dissociation enthalpies, computed (gas phase, 298.15 K, machine-learned potential, ±0.5 kcal/mol)

## OCC(O)Cc1ccc(C(F)(F)F)cc1

bond,radicals formed,bond dissociation enthalpy (kcal/mol)
C-O,hydroxyl radical ([OH]) + [CH2]C(O)Cc1ccc(C(F)(F)F)cc1,96.5
C-C,[CH2]O + O[CH]Cc1ccc(C(F)(F)F)cc1,85.8
C-O,OC[CH]Cc1ccc(C(F)(F)F)cc1 + hydroxyl radical ([OH]),97.8
C-C,O[CH]CO + [CH2]c1ccc(C(F)(F)F)cc1,75.0
C-C,[CH2]C(O)CO + FC(F)(F)c1cc[c]cc1,104.5
C-C,OCC(O)Cc1cc[c]cc1 + F[C](F)F,110.6
C-F,OCC(O)Cc1ccc([C](F)F)cc1 + fluorine atom ([F]),119.3
O-H,[O]CC(O)Cc1ccc(C(F)(F)F)cc1 + hydrogen atom ([H]),106.0
C-H,O[CH]C(O)Cc1ccc(C(F)(F)F)cc1 + hydrogen atom ([H]),95.8
C-H,OC[C](O)Cc1ccc(C(F)(F)F)cc1 + hydrogen atom ([H]),94.6
O-H,[O]C(CO)Cc1ccc(C(F)(F)F)cc1 + hydrogen atom ([H]),106.9
C-H,OCC(O)[CH]c1ccc(C(F)(F)F)cc1 + hydrogen atom ([H]),90.2
C-H,OCC(O)Cc1[c]cc(C(F)(F)F)cc1 + hydrogen atom ([H]),113.6
C-H,OCC(O)Cc1c[c]c(C(F)(F)F)cc1 + hydrogen atom ([H]),114.2

## OCC(S)CS

bond,radicals formed,bond dissociation enthalpy (kcal/mol)
C-O,hydroxyl radical ([OH]) + [CH2]C(S)CS,94.3
C-C,[CH2]O + S[CH]CS,80.8
C-S,OC[CH]CS + sulfanyl radical ([SH]),73.8
C-C,OC[CH]S + [CH2]S,77.8
C-S,[CH2]C(S)CO + sulfanyl radical ([SH]),73.3
O-H,[O]CC(S)CS + hydrogen atom ([H]),105.4
C-H,O[CH]C(S)CS + hydrogen atom ([H]),95.7
C-H,OC[C](S)CS + hydrogen atom ([H]),92.6
S-H,OCC([S])CS + hydrogen atom ([H]),88.3
C-H,OCC(S)[CH]S + hydrogen atom ([H]),92.6
S-H,OCC(S)C[S] + hydrogen atom ([H]),86.5